# Conformers of C=C[C@H](Br)S/C=C\C1CCC1, computed (gas phase, atoms numbered as in the SMILES, hydrogens last, ±0.1 kcal/mol)

conformer: shape | ΔE (kcal/mol)
1: C1-C2-C3-Br4 -115°; C2-C3-S5-C6 -176°; C3-S5-C6-C7 145°; C6-C7-C8-C9 -140° | 0.00
2: C1-C2-C3-Br4 -115°; C2-C3-S5-C6 -176°; C3-S5-C6-C7 -160°; C6-C7-C8-C9 -118° | 0.27
3: C1-C2-C3-Br4 8°; C2-C3-S5-C6 61°; C3-S5-C6-C7 152°; C6-C7-C8-C9 -138° | 0.41
4: C1-C2-C3-Br4 132°; C2-C3-S5-C6 62°; C3-S5-C6-C7 -159°; C6-C7-C8-C9 -118° | 0.45
5: C1-C2-C3-Br4 -122°; C2-C3-S5-C6 -65°; C3-S5-C6-C7 -143°; C6-C7-C8-C9 -114° | 0.45